Calculated reaction thermochemistry (isolated molecules, 298.15 K, machine-learned potential, ±3 kJ/mol)

reaction: type; reaction enthalpy (kJ/mol); ΔG (kJ/mol)
- C#C + Cc1ccc(Cl)nn1 ⇌ C#Cc1ccc(Cl)nn1 + C: reverse of the exchange of groups with methane; -13.8; -11.3
- C#Cc1cc(Cl)c(Cl)nn1 + Cl ⇌ C#Cc1ccc(Cl)nn1 + ClCl: reverse of the chlorination of the aromatic ring; 109.9; 107.6